## Conformers, calculated (isolated molecules, atoms numbered as in the SMILES, hydrogens last, ±0.1 kcal/mol)

### COC(=O)c1cnc(N(C)c2cnc(C#N)c(C(N)=O)c2)s1

conformer	shape	relative energy (kcal/mol)
1	C1-O2-C3-O4 0°; O2-C3-C5-C6 0°; N7-C8-N9-C10 -171°; C8-N9-C11-C12 42°; C14-C17-C18-N19 -6°; hydrogen bond N19-H···N16 2.26 Å	0.00
2	C1-O2-C3-O4 0°; O2-C3-C5-C6 179°; N7-C8-N9-C10 171°; C8-N9-C11-C12 -43°; C14-C17-C18-N19 6°; hydrogen bond N19-H···N16 2.26 Å	0.11
3	C1-O2-C3-O4 0°; O2-C3-C5-C6 -179°; N7-C8-N9-C10 -17°; C8-N9-C11-C12 -49°; C14-C17-C18-N19 6°; hydrogen bond N19-H···N16 2.26 Å	0.63
4	C1-O2-C3-O4 0°; O2-C3-C5-C6 0°; N7-C8-N9-C10 16°; C8-N9-C11-C12 51°; C14-C17-C18-N19 -7°; hydrogen bond N19-H···N16 2.27 Å	0.72
5	C1-O2-C3-O4 0°; O2-C3-C5-C6 1°; N7-C8-N9-C10 11°; C8-N9-C11-C12 -135°; C14-C17-C18-N19 9°; hydrogen bond N19-H···N16 2.27 Å	1.04

### COC(=O)c1cnc(NC(=O)Nc2ncc(F)cn2)cn1

conformer	shape	relative energy (kcal/mol)
1	C1-O2-C3-O4 0°; O2-C3-C5-C6 -180°; N7-C8-N9-C10 -180°; C8-N9-C10-O11 0°; N9-C10-N12-C13 0°; hydrogen bond N9-H···N14 1.91 Å	0.00
2	C1-O2-C3-O4 0°; O2-C3-C5-C6 0°; N7-C8-N9-C10 -178°; C8-N9-C10-O11 0°; N9-C10-N12-C13 2°; hydrogen bond N9-H···N19 1.91 Å	1.19
3	C1-O2-C3-O4 0°; O2-C3-C5-C6 179°; N7-C8-N9-C10 -3°; C8-N9-C10-O11 -177°; N9-C10-N12-C13 -178°; hydrogen bond N12-H···N7 1.89 Å	6.40
4	C1-O2-C3-O4 0°; O2-C3-C5-C6 179°; N7-C8-N9-C10 1°; C8-N9-C10-O11 0°; N9-C10-N12-C13 0°; hydrogen bond N9-H···N14 1.88 Å	6.85

### COC(=O)c1cnc(S(=O)(=O)Nc2nnc(CO)o2)cc1C(=O)O

conformer	shape	relative energy (kcal/mol)
1	C1-O2-C3-O4 6°; O2-C3-C5-C6 -87°; N7-C8-S9-O10 59°; C8-S9-N12-C13 -35°; S9-N12-C13-N14 144°; hydrogen bond O18-H···O4 2.01 Å	0.00
2	C1-O2-C3-O4 8°; O2-C3-C5-C6 -123°; N7-C8-S9-O10 165°; C8-S9-N12-C13 55°; S9-N12-C13-N14 -2°	3.25
3	C1-O2-C3-O4 -1°; O2-C3-C5-C6 -21°; N7-C8-S9-O10 163°; C8-S9-N12-C13 55°; S9-N12-C13-N14 0°	3.65
4	C1-O2-C3-O4 0°; O2-C3-C5-C6 -4°; N7-C8-S9-O10 167°; C8-S9-N12-C13 61°; S9-N12-C13-N14 -120°	3.88
5	C1-O2-C3-O4 3°; O2-C3-C5-C6 -57°; N7-C8-S9-O10 -165°; C8-S9-N12-C13 -54°; S9-N12-C13-N14 -4°	4.01

### COC(=O)c1cnc(S(=O)(=O)c2cccc(S(C)(=O)=O)c2)nn1

conformer	shape	relative energy (kcal/mol)
1	C1-O2-C3-O4 0°; O2-C3-C5-C6 178°; N7-C8-S9-O10 -53°; C8-S9-C12-C13 -91°; C15-C16-S17-C18 -94°	0.00
2	C1-O2-C3-O4 0°; O2-C3-C5-C6 179°; N7-C8-S9-O10 71°; C8-S9-C12-C13 -94°; C15-C16-S17-C18 -93°	0.02
3	C1-O2-C3-O4 0°; O2-C3-C5-C6 179°; N7-C8-S9-O10 -30°; C8-S9-C12-C13 -92°; C15-C16-S17-C18 -97°	0.05
4	C1-O2-C3-O4 0°; O2-C3-C5-C6 -180°; N7-C8-S9-O10 -103°; C8-S9-C12-C13 -96°; C15-C16-S17-C18 -96°	0.83

### COC(=O)c1cnc(S[C@@H]2C[C@@](C)(OC)C2)cn1

conformer	shape	relative energy (kcal/mol)
1	C1-O2-C3-O4 0°; O2-C3-C5-C6 -179°; N7-C8-S9-C10 3°; C8-S9-C10-C11 174°; C11-C12-O14-C15 -70°	0.00
2	C1-O2-C3-O4 0°; O2-C3-C5-C6 -177°; N7-C8-S9-C10 2°; C8-S9-C10-C11 -77°; C11-C12-O14-C15 -75°	0.10
3	C1-O2-C3-O4 0°; O2-C3-C5-C6 -177°; N7-C8-S9-C10 3°; C8-S9-C10-C11 177°; C11-C12-O14-C15 -76°	0.31
4	C1-O2-C3-O4 0°; O2-C3-C5-C6 1°; N7-C8-S9-C10 3°; C8-S9-C10-C11 179°; C11-C12-O14-C15 170°	1.11
5	C1-O2-C3-O4 0°; O2-C3-C5-C6 178°; N7-C8-S9-C10 -1°; C8-S9-C10-C11 -76°; C11-C12-O14-C15 50°	1.18

### COC(=O)c1cnc([Si](C)(C)CNN)cn1

conformer	shape	relative energy (kcal/mol)
1	C1-O2-C3-O4 0°; O2-C3-C5-C6 179°; N7-C8-Si9-C10 -59°; C8-Si9-C12-N13 -170°; Si9-C12-N13-N14 179°	0.00
2	C1-O2-C3-O4 0°; O2-C3-C5-C6 -178°; N7-C8-Si9-C10 177°; C8-Si9-C12-N13 175°; Si9-C12-N13-N14 179°	0.15
3	C1-O2-C3-O4 0°; O2-C3-C5-C6 -177°; N7-C8-Si9-C10 -52°; C8-Si9-C12-N13 -66°; Si9-C12-N13-N14 178°	0.44
4	C1-O2-C3-O4 0°; O2-C3-C5-C6 -176°; N7-C8-Si9-C10 49°; C8-Si9-C12-N13 76°; Si9-C12-N13-N14 -77°	0.68
5	C1-O2-C3-O4 0°; O2-C3-C5-C6 0°; N7-C8-Si9-C10 136°; C8-Si9-C12-N13 -62°; Si9-C12-N13-N14 -178°	1.08